Computed positions (Å), a relaxed molecule. Atoms in no particular order

atom	x (Å)	y (Å)	z (Å)
H1	-0.486	0.537	3.506
C2	-0.798	1.102	2.629
H3	-0.435	1.469	-1.800
H4	-0.594	-1.496	2.280
Br5	1.459	0.435	-3.931
H6	-2.015	-0.947	1.368
C7	-0.227	0.781	-0.991
C8	-0.549	1.143	0.261
C9	0.346	-0.769	-2.693
N10	0.416	-0.426	-1.350
H11	-0.649	-0.653	-3.099
H12	1.606	-0.502	0.360
H13	-1.887	1.234	2.673
H14	2.010	-1.692	-0.896
N15	-0.378	0.396	1.432
C16	-0.919	-0.956	1.392
H17	-0.324	2.079	2.666
H18	-0.952	2.140	0.391
C19	1.705	-0.664	-0.710
H20	-0.563	-1.479	0.509
H21	2.466	0.013	-1.107
H22	0.771	-1.745	-2.888

Bonds of each atom but hydrogen, with their lengths:
C2: H1 1.089, H13 1.098, N15 1.452, H17 1.087
Br5: C9 2.055
C7: H3 1.082, C8 1.342, N10 1.414
C8: C7 1.342, N15 1.399, H18 1.083
C9: Br5 2.055, N10 1.388, H11 1.081, H22 1.082
N10: C7 1.414, C9 1.388, C19 1.459
N15: C2 1.452, C8 1.399, C16 1.457
C16: H4 1.089, H6 1.096, N15 1.457, H20 1.086
C19: N10 1.459, H12 1.087, H14 1.088, H21 1.093

Double bond: C7=C8

C8=C7 Z: N15 and N10 on the same side

SMILES: CN(C)/C=C\N(C)CBr

Atoms in the order of the SMILES: C16, N15, C2, C8, C7, N10, C19, C9, Br5